# Geometry of CC(=O)OC[C@H](C=O)C(C)(C)C, C9H16O3 (calculated, gas phase, Å, at the energy minimum)

Rotational constants (GHz): 1.435, 0.599, 0.496

28
CC(=O)OC[C@H](C=O)C(C)(C)C
C -3.498 2.192 -0.968
C -2.268 1.348 -1.119
O -2.195 0.324 -1.751
O -1.233 1.886 -0.450
C 0.003 1.154 -0.533
C 0.007 0.016 0.473
C 0.090 0.569 1.879
O 0.652 1.598 2.168
C 1.146 -1.017 0.229
C 1.203 -2.003 1.399
C 2.498 -0.315 0.103
C 0.848 -1.805 -1.046
H -3.742 2.297 0.087
H -4.321 1.729 -1.500
H -3.308 3.188 -1.362
H 0.771 1.881 -0.292
H 0.126 0.787 -1.547
H -0.936 -0.532 0.387
H -0.382 -0.042 2.668
H 1.910 -2.801 1.172
H 0.228 -2.459 1.578
H 1.533 -1.524 2.321
H 2.704 0.314 0.969
H 3.291 -1.059 0.026
H 2.544 0.310 -0.789
H 1.631 -2.546 -1.209
H 0.806 -1.165 -1.926
H -0.106 -2.326 -0.967